Bond strengths, calculated (gas phase, 298.15 K, from a machine-learned potential, ±0.5 kcal/mol)

N#Cc1ccc(S)cc1:

bond,radicals formed,bond dissociation enthalpy (kcal/mol)
C-C,[C]#N + Sc1cc[c]cc1,134.4
C-S,N#Cc1cc[c]cc1 + [SH],88.1
C-H,N#Cc1[c]cc(S)cc1 + [H],114.5
C-H,N#Cc1c[c]c(S)cc1 + [H],113.5
S-H,N#Cc1ccc([S])cc1 + [H],81.9

CC(=O)C(=O)c1ccc(Cl)cc1:

bond,radicals formed,bond dissociation enthalpy (kcal/mol)
C-C,[CH3] + O=[C]C(=O)c1ccc(Cl)cc1,82.7
C-C,C[C]=O + O=[C]c1ccc(Cl)cc1,72.5
C-C,CC(=O)[C]=O + Clc1cc[c]cc1,97.1
C-Cl,CC(=O)C(=O)c1cc[c]cc1 + [Cl],96.9
C-H,[CH2]C(=O)C(=O)c1ccc(Cl)cc1 + [H],95.3
C-H,CC(=O)C(=O)c1[c]cc(Cl)cc1 + [H],112.3
C-H,CC(=O)C(=O)c1c[c]c(Cl)cc1 + [H],114.6